Geometry, calculated (gas phase, Å, at the energy minimum)

C=C(C)CNC(=O)[C@@H](N)c1ccc(C#N)cc1, C13H15N3O:

32
C=C(C)CNC(=O)[C@@H](N)c1ccc(C#N)cc1
O -2.31 -0.61 0.78
H 0.81 -0.75 -0.83
C -0.26 1.69 0.75
H -1.02 -4.37 -1.57
N -0.28 -1.49 1.31
H 0.47 -4.05 -2.47
N 0.32 0.61 2.87
C -1.21 2.25 -0.11
C 0.56 3.21 -1.44
C -1.20 -0.51 1.28
C 1.51 2.65 -0.59
H -1.54 -2.89 0.50
H -1.53 3.44 -1.87
C 0.16 -2.76 -0.78
H 0.68 1.50 3.19
C -0.47 -2.73 0.59
C 0.03 -4.08 -1.48
C 0.75 -1.70 -1.34
H 1.83 1.44 1.15
H 0.53 -4.87 -0.91
H -0.06 0.14 3.69
N 1.32 4.63 -3.47
H 1.17 -1.77 -2.33
H 2.56 2.80 -0.78
C -0.74 0.82 1.89
C -0.80 3.01 -1.20
H -1.64 1.27 2.31
H -2.26 2.07 0.07
H -0.06 -3.55 1.19
H 0.62 -1.25 1.70
C 1.10 1.89 0.50
C 0.98 3.99 -2.56

Rotational constants (GHz): 0.680, 0.284, 0.234

C=C(C)CNC(=O)[C@@H](N)c1ccc(F)cc1, C12H15FN2O:

31
C=C(C)CNC(=O)[C@@H](N)c1ccc(F)cc1
C -1.33 2.32 0.78
H -1.78 0.52 -3.09
N -0.94 0.12 -2.70
C -0.27 -2.60 -0.25
H -0.61 1.67 -1.13
H 1.40 -0.19 -1.95
F 3.14 -3.56 0.45
N -1.23 1.44 -0.37
H 0.60 0.30 1.34
H 1.28 1.12 2.75
C -1.27 -0.69 -1.53
C 0.81 -3.31 0.26
C 0.62 3.46 1.78
H -0.52 -0.46 -3.41
H 0.68 -4.18 0.89
C 1.23 -1.07 -1.34
O -2.42 -0.28 0.53
H -2.15 1.95 1.38
H -1.27 -2.91 -0.01
H -2.09 -1.39 -1.70
C -1.72 0.18 -0.35
H 1.52 3.48 2.37
C 0.39 1.01 2.14
C 2.09 -2.87 -0.04
C 2.32 -1.77 -0.84
C -0.07 -1.48 -1.05
H -0.40 0.56 2.75
H 3.34 -1.46 -1.05
H 0.28 4.40 1.36
C -0.05 2.33 1.58
H -1.57 3.33 0.44

Rotational constants (GHz): 0.727, 0.351, 0.290

C=C(C)CNC(=O)[C@@H](N)c1ccc(OC)cc1, C13H18N2O2:

35
C=C(C)CNC(=O)[C@@H](N)c1ccc(OC)cc1
H -1.47 -0.14 -0.06
C 1.73 -0.82 -1.46
C 1.40 0.61 0.60
C -2.54 0.56 -1.79
C 0.64 0.91 4.71
C -2.48 -0.16 -0.48
O 0.82 -0.36 4.11
C 1.19 -1.65 2.20
H -0.22 1.43 4.27
H 2.30 -1.74 -1.64
H -1.95 -1.02 -3.10
N 2.34 0.37 -2.06
C 1.05 -0.38 2.77
C 1.54 -0.65 0.03
C 0.34 -1.08 -2.06
H 3.18 0.60 -1.55
H -1.82 0.59 -3.81
H 0.23 0.88 -2.45
H 1.52 -2.76 0.41
N -0.27 0.01 -2.55
C 1.43 -1.78 0.85
O -0.15 -2.20 -2.02
H 0.45 0.72 5.76
C -3.31 1.63 -2.00
H -3.17 0.28 0.24
H 2.60 0.18 -3.01
H -3.95 2.03 -1.22
H 1.53 1.53 4.60
H -3.33 2.14 -2.95
H -2.73 -1.22 -0.62
H 1.10 -2.52 2.84
H 1.06 1.74 2.39
C 1.16 0.75 1.97
H 1.47 1.49 -0.01
C -1.68 0.01 -2.90

Rotational constants (GHz): 0.655, 0.294, 0.243

C=C[C@@H](N)C(=O)NCBr, C5H9BrN2O:

18
C=C[C@@H](N)C(=O)NCBr
O -1.86 -0.31 -0.63
C -1.81 -1.28 1.96
C 0.37 1.12 -1.61
Br -2.03 -3.23 1.78
H 2.50 -0.28 -0.23
C 0.53 -0.09 -0.73
H -2.72 -0.85 1.55
H 1.73 0.86 0.62
N -0.69 -0.78 1.26
H -1.72 -1.11 3.03
H 2.19 2.10 -1.17
H 0.24 -0.94 1.60
H -0.56 1.15 -2.17
C 1.26 2.11 -1.71
H 1.07 2.95 -2.36
H 0.68 -0.96 -1.38
C -0.80 -0.40 -0.04
N 1.63 -0.06 0.23

Rotational constants (GHz): 3.384, 0.419, 0.397